# Conformers of COC(=O)c1cc(C(C)(C)C)ccn1 (computed, isolated molecules, atoms numbered as in the SMILES, hydrogens last, ±0.4 kJ/mol)

conformer: shape | relative energy (kJ/mol)
1: C1-O2-C3-O4 0°; O2-C3-C5-C6 -180°; C6-C7-C8-C9 180° | 0.00
2: C1-O2-C3-O4 0°; O2-C3-C5-C6 -180°; C6-C7-C8-C9 0° | 0.39
3: C1-O2-C3-O4 0°; O2-C3-C5-C6 -1°; C6-C7-C8-C9 180° | 6.09
4: C1-O2-C3-O4 165°; O2-C3-C5-C6 147°; C6-C7-C8-C9 -179° | 30.23